# Computed geometry (isolated molecules, Å, at the energy minimum)

## O=S(=O)(c1cc[nH]c1)[C@@H]1CCC[C@@H]1CO, C10H15NO3S

30
O=S(=O)(c1cc[nH]c1)[C@@H]1CCC[C@@H]1CO
H 1.42 0.20 -1.32
H 3.12 -1.30 -0.61
H 2.48 -2.29 1.87
H -1.14 -1.75 2.35
H 0.29 -1.14 -1.23
H 0.25 -2.75 2.74
S -1.31 0.38 0.45
H 1.90 -2.56 -0.43
C 0.42 0.02 0.60
H -2.04 0.41 -2.56
H 0.78 -0.38 2.70
H -1.06 -2.49 0.31
C -0.18 -2.11 1.97
C 1.04 -0.59 -0.67
H 0.86 0.99 0.81
C 2.15 -1.54 -0.17
N -1.63 2.51 -2.77
C -1.37 1.59 -0.79
H 2.89 -0.59 1.64
H -1.11 4.52 -2.28
O -2.00 -0.78 -0.06
O -1.74 0.96 1.69
C -1.72 1.33 -2.10
C 2.18 -1.37 1.36
C 0.77 -0.94 1.77
H -1.85 2.63 -3.74
O -0.37 -2.92 0.82
C -1.05 2.97 -0.68
H -0.76 3.49 0.22
C -1.22 3.51 -1.92

Rotational constants (GHz): 1.081, 0.380, 0.350

## O=S(=O)(c1cc[nH]c1)c1ccccc1C[C@@H]1CCCC[C@@H]2CC[C@@H]21, C20H25NO2S

49
O=S(=O)(c1cc[nH]c1)c1ccccc1C[C@@H]1CCCC[C@@H]2CC[C@@H]21
H -1.93 -0.53 -1.05
C -3.29 2.51 2.48
C -0.26 -1.58 2.68
H 2.12 -2.06 -2.31
H 1.30 -3.66 0.83
H 1.05 1.94 -1.52
H 2.69 -1.36 0.03
C 2.03 -1.02 -1.98
H -3.68 0.56 3.30
H -1.61 1.05 -1.73
H -3.74 3.04 3.31
H -2.82 4.28 1.35
H 1.83 -2.32 2.89
H 0.04 0.87 -3.34
C -3.26 1.12 2.49
H 3.60 1.22 -1.33
C -2.69 0.42 1.42
H -1.84 3.04 -0.53
H 2.50 2.36 0.53
C -2.78 3.20 1.39
C 0.51 -0.72 -1.81
C 0.85 1.50 -0.53
H 0.24 2.22 0.00
H 1.93 0.84 1.19
H 4.17 0.65 0.22
C 3.03 -0.80 -0.86
C -1.45 0.43 -0.85
O -3.34 -1.85 0.27
H 0.08 -0.77 -3.97
H 3.98 -1.25 -1.16
H -0.09 -1.63 -1.74
H 0.20 -0.36 0.27
C 0.51 -0.10 -3.23
C 0.88 -2.29 2.39
C 3.30 0.65 -0.45
C -0.63 -2.82 0.82
O -3.54 -1.63 2.74
S -2.83 -1.35 1.52
C -2.13 1.10 0.32
H -0.40 -0.90 3.51
H 2.46 0.87 -3.04
C -1.21 -1.92 1.68
C 0.06 0.19 -0.67
C 2.05 -0.11 -3.24
C -2.22 2.49 0.33
N 0.64 -3.04 1.26
H -1.03 -3.30 -0.05
H 2.54 -0.52 -4.12
C 2.16 1.36 0.25

Rotational constants (GHz): 0.337, 0.192, 0.158

## O=S(=O)(c1cc[nH]c1)c1ccccc1C[C@@H]1CCCC[C@H]2CC[C@@H]21, C20H25NO2S

49
O=S(=O)(c1cc[nH]c1)c1ccccc1C[C@@H]1CCCC[C@H]2CC[C@@H]21
H 4.38 0.34 -1.01
C -4.39 1.20 0.84
H -4.80 -0.58 -0.30
H -2.35 0.70 -5.73
H -0.10 -1.29 1.02
C -2.00 -0.84 -2.84
H 4.38 -1.25 -0.22
C 3.78 -0.36 -0.44
H 2.83 1.21 0.73
H 1.96 0.08 -1.53
H -3.89 0.11 -3.57
H 1.01 -0.13 4.34
H 2.13 -1.74 0.91
C -0.76 -0.95 -3.43
C -4.05 0.11 0.06
O -3.66 -2.22 -1.45
C -2.07 1.84 0.94
H 0.14 -1.43 -3.07
C -0.23 0.51 -0.11
H 0.26 1.49 -0.15
H 0.79 1.37 2.17
C 0.48 -0.37 0.93
C -2.85 -0.13 -3.73
H 2.76 1.40 3.40
C 2.39 -0.74 -0.97
C 1.44 -0.29 3.35
H -0.51 0.33 2.70
C 3.75 -0.09 2.20
H 3.35 0.02 4.30
H 1.50 -1.38 3.22
S -2.41 -1.53 -1.31
H -3.66 2.94 1.87
H -1.31 2.52 1.28
N -0.83 -0.33 -4.64
C 3.10 0.15 0.85
C -2.71 -0.13 -0.26
H -0.08 -0.26 -5.29
O -1.25 -2.24 -0.84
C 1.90 -0.75 0.50
C -1.69 0.73 0.18
H 2.28 -1.66 -1.55
C -3.40 2.07 1.27
H -5.43 1.38 1.09
H 4.69 0.46 2.26
C -2.10 0.18 -4.83
H -0.12 0.05 -1.09
C 2.85 0.31 3.37
H 3.99 -1.15 2.27
C 0.51 0.32 2.31

Rotational constants (GHz): 0.330, 0.167, 0.129